Computed conformers (isolated molecules, atoms numbered as in the SMILES, hydrogens last, ±0.4 kJ/mol)

**Cc1nnc(C)c(N(C)c2ccccc2Br)c1NN**

conformer: shape | energy above the lowest (kJ/mol)
1: C5-C7-N8-C9 -107°; C7-N8-C10-C11 -135°; C7-C17-N18-N19 45°; C17-N18-N19-H34 -88° | 0.00
2: C5-C7-N8-C9 -80°; C7-N8-C10-C11 132°; C7-C17-N18-N19 121°; C17-N18-N19-H34 -89° | 6.00
3: C5-C7-N8-C9 -92°; C7-N8-C10-C11 -128°; C7-C17-N18-N19 -132°; C17-N18-N19-H34 -147° | 7.68
4: C5-C7-N8-C9 -46°; C7-N8-C10-C11 -38°; C7-C17-N18-N19 124°; C17-N18-N19-H34 -92° | 9.37

**Cc1nnc(/C=N/OC#N)c(NN)n1**

1: N4-C5-C6-N7 -180°; C6-N7-O8-C9 179°; C5-C11-N12-N13 -180°; C11-N12-N13-H20 56°; hydrogen bond N12-H···N7 2.05 Å | 0.00
2: N4-C5-C6-N7 162°; C6-N7-O8-C9 -178°; C5-C11-N12-N13 -29°; C11-N12-N13-H20 79°; hydrogen bond N13-H···N7 2.12 Å | 30.79

**Cc1nnc(/C=N/c2cccnc2)c(Cl)c1C#N**

1: N4-C5-C6-N7 -173°; C6-N7-C8-C9 -139° | 0.00
2: N4-C5-C6-N7 29°; C6-N7-C8-C9 -139° | 9.94
3: N4-C5-C6-N7 -22°; C6-N7-C8-C9 -39° | 11.61

**Cc1nnc(CCC[C@H]2CCNS2)c2c(N)cccc12**

1: N4-C5-C6-C7 -86°; C5-C6-C7-C8 169°; C6-C7-C8-C9 63°; C7-C8-C9-C10 -81°; C14-C15-N16-H36 -43° | 0.00
2: N4-C5-C6-C7 -2°; C5-C6-C7-C8 75°; C6-C7-C8-C9 179°; C7-C8-C9-C10 177°; C14-C15-N16-H36 166° | 5.37
3: N4-C5-C6-C7 8°; C5-C6-C7-C8 177°; C6-C7-C8-C9 179°; C7-C8-C9-C10 176°; C14-C15-N16-H36 -35° | 7.53
4: N4-C5-C6-C7 -95°; C5-C6-C7-C8 66°; C6-C7-C8-C9 179°; C7-C8-C9-C10 -66°; C14-C15-N16-H36 -167° | 8.60
5: N4-C5-C6-C7 1°; C5-C6-C7-C8 -77°; C6-C7-C8-C9 174°; C7-C8-C9-C10 62°; C14-C15-N16-H36 -167° | 9.08